Heats of reaction (calculated, isolated molecules, 298.15 K, machine-learned potential, ±3 kJ/mol)

reaction	type	heat of reaction (kJ/mol)	Gibbs energy of reaction (kJ/mol)
c1occ2c1CCN2 + ClCl -> Clc1occ2c1CCN2 + Cl	chlorination of the aromatic ring	-114	-113
c1occ2c1CCN2 + ClCl -> ClC1Cc2cocc2N1 + Cl	chlorination of a saturated carbon	-144	-142
c1occ2c1CCN2 + O[N+](=O)[O-] -> O=[N+]([O-])c1occ2c1NCC2 + O	nitration of the aromatic ring with nitric acid	-131	-126
c1occ2c1CCN2 + O[N+](=O)[O-] -> O=[N+]([O-])c1occ2c1CCN2 + O	nitration of the aromatic ring with nitric acid	-116	-111
c1occ2c1CCN2 + ClCl -> Clc1occ2c1NCC2 + Cl	chlorination of the aromatic ring	-112	-111
c1occ2c1CCN2 + ClCl -> ClC1CNc2cocc21 + Cl	chlorination of a saturated carbon	-121	-119